Relaxed molecules: calculated positions (Å); atoms in no particular order

atom,x (Å),y (Å),z (Å)
H1,3.600,1.335,0.236
H2,2.348,-0.104,-1.366
O3,0.262,-1.636,-0.881
C4,0.032,-0.717,-0.125
C5,-2.630,-2.634,0.214
H6,0.609,2.361,-1.823
C7,-1.273,-0.469,0.617
H8,-1.281,-2.252,1.834
H9,-0.301,2.097,0.179
H10,0.256,0.736,-2.433
C11,-0.892,0.615,1.630
C12,1.883,0.809,-0.988
C13,1.054,1.410,-2.118
H14,-3.349,-3.260,0.741
H15,-0.464,0.142,2.518
H16,1.690,-0.066,0.956
H17,-1.931,-0.013,-0.137
H18,0.755,2.068,1.589
H19,3.627,2.029,-1.387
H20,-2.759,-1.306,1.877
O21,-1.733,-3.519,-0.414
H22,-3.192,-2.048,-0.525
C23,1.027,0.385,0.205
C24,-1.977,-1.685,1.212
H25,-1.751,1.203,1.949
C26,0.177,1.443,0.912
H27,2.552,2.698,-0.163
C28,2.979,1.771,-0.549
H29,1.687,1.601,-2.984
H30,-1.007,-2.992,-0.773

SMILES: CC(C)[C@H]1CC[C@H](CCO)C1=O

atom,x (Å),y (Å),z (Å)
H1,-0.520,-1.400,-1.460
H2,1.028,-0.561,-1.347
H3,0.386,0.844,1.924
C4,-0.319,-0.139,0.272
H5,1.496,0.671,0.746
H6,-0.325,1.474,-0.982
H7,0.710,-1.941,-0.295
H8,-1.368,1.620,0.260
C9,0.256,-1.076,-0.771
N10,0.734,0.203,1.224
N11,-0.989,0.965,-0.411
H12,-1.089,-0.661,0.841

SMILES: CC(N)N

atom,x (Å),y (Å),z (Å)
H1,1.369,1.311,-1.361
H2,0.963,-1.672,-0.773
H3,0.539,1.101,-2.942
C4,-0.803,-0.171,1.773
H5,-1.006,1.703,1.431
H6,1.091,-2.062,2.105
S7,-0.973,1.805,-1.248
C8,0.627,1.713,-2.047
H9,0.718,0.459,0.445
H10,0.887,2.733,-2.319
O11,-1.223,1.040,2.127
C12,-1.084,0.081,-0.707
C13,-0.101,-0.265,0.421
N14,1.533,-1.897,1.210
H15,-0.909,-0.531,-1.595
O16,-0.987,-1.131,2.476
O17,-0.761,2.611,-0.003
C18,0.499,-1.649,0.216
H19,-0.310,-2.387,0.223
H20,2.052,-2.732,0.974
H21,-2.121,-0.061,-0.405

SMILES: C[S@](=O)C[C@H](CN)C(=O)O

atom,x (Å),y (Å),z (Å)
C1,1.298,-0.253,0.561
H2,-1.424,1.895,0.837
H3,-0.844,-1.494,-1.852
C4,0.414,0.855,1.013
C5,-0.794,1.088,0.492
F6,0.910,1.603,1.984
H7,1.420,-1.905,-0.850
O8,2.386,-0.435,1.065
C9,0.770,-1.104,-0.524
O10,-2.398,0.413,-1.083
C11,-1.301,0.224,-0.588
C12,-0.437,-0.884,-1.057

SMILES: O=C1C=CC(=O)C(F)=C1

atom,x (Å),y (Å),z (Å)
S1,1.206,1.241,-0.036
H2,1.872,-0.655,-1.267
H3,-1.572,1.879,-0.060
H4,-2.556,-3.587,0.430
H5,-2.194,0.786,1.281
C6,-0.147,0.334,0.614
C7,-2.146,-2.635,0.200
C8,2.340,-0.021,-0.519
H9,2.630,-0.590,0.360
H10,0.084,-0.218,1.513
H11,-0.932,-0.051,-1.410
H12,3.201,0.493,-0.938
O13,0.747,1.907,-1.221
O14,1.800,1.990,1.030
C15,-1.688,-1.552,-0.067
C16,-1.134,-0.260,-0.368
C17,-1.510,0.938,0.462

SMILES: C#C[C@H]1C[C@@H]1S(C)(=O)=O

atom,x (Å),y (Å),z (Å)
H1,2.106,-2.876,1.110
O2,1.322,-1.444,-0.057
H3,-3.291,-0.126,2.103
N4,-0.161,0.006,0.854
H5,-1.289,1.527,1.707
C6,0.517,-0.383,-0.150
O7,-2.236,-0.105,-1.289
H8,0.204,-0.552,-2.243
H9,0.408,-2.470,1.496
C10,1.384,-2.075,1.221
H11,-0.010,1.086,-1.654
H12,-3.983,-1.091,0.772
H13,1.704,-1.365,1.979
C14,-1.040,1.123,0.726
F15,3.709,1.661,-1.952
C16,0.584,0.187,-1.548
H17,-0.671,1.938,0.097
C18,-3.083,-0.616,1.153
O19,1.940,0.432,-1.956
F20,1.797,2.654,-1.899
S21,-2.623,0.628,-0.054
H22,-2.273,-1.333,1.247
F23,2.509,1.623,-0.161
C24,2.474,1.568,-1.500

SMILES: CO/C(COC(F)(F)F)=N/C[S@](C)=O